Conformers of NS(=O)(=O)[C@@H](Oc1cccc(F)c1)[C@H](O)OB(O)n1ncnn1 (computed, isolated molecules, atoms numbered as in the SMILES, hydrogens last, ±0.1 kcal/mol)

conformer: shape, energy above the lowest (kcal/mol)
- 1: H24-N1-S2-O3 12°; N1-S2-C5-O6 -50°; S2-C5-O6-C7 -117°; C5-O6-C7-C8 -99°; S2-C5-C14-O15 -68°, 0.00
- 2: H24-N1-S2-O3 57°; N1-S2-C5-O6 -46°; S2-C5-O6-C7 -100°; C5-O6-C7-C8 -159°; S2-C5-C14-O15 -58°; hydrogen bond N1-H···O15 2.21 Å; hydrogen bond O18-H···N20 2.30 Å, 1.62
- 3: H24-N1-S2-O3 174°; N1-S2-C5-O6 -140°; S2-C5-O6-C7 -80°; C5-O6-C7-C8 5°; S2-C5-C14-O15 68°; hydrogen bond O18-H···O4 2.08 Å, 3.92
- 4: H24-N1-S2-O3 -1°; N1-S2-C5-O6 75°; S2-C5-O6-C7 -122°; C5-O6-C7-C8 -144°; S2-C5-C14-O15 -60°; hydrogen bond O18-H···O15 2.00 Å, 5.43
- 5: H24-N1-S2-O3 -118°; N1-S2-C5-O6 143°; S2-C5-O6-C7 83°; C5-O6-C7-C8 -33°; S2-C5-C14-O15 -165°; hydrogen bond O18-H···O4 1.88 Å, 9.44